## Calculated conformers (isolated molecules, atoms numbered as in the SMILES, hydrogens last, ±0.1 kcal/mol)

### CCOCc1ncc(C(=O)OC)cc1/C=N\O

conformer: shape | relative energy (kcal/mol)
- 1: C1-C2-O3-C4 179°; C2-O3-C4-C5 -70°; O3-C4-C5-N6 114°; C7-C8-C9-O10 -180°; C8-C9-O11-C12 -180° | 0.00
- 2: C1-C2-O3-C4 179°; C2-O3-C4-C5 -70°; O3-C4-C5-N6 114°; C7-C8-C9-O10 0°; C8-C9-O11-C12 180° | 0.01

### CCCC(=O)N(C)CC(C)C

- 1: C1-C2-C3-C4 72°; C2-C3-C4-O5 7°; C3-C4-N6-C7 -179°; C4-N6-C8-C9 109°; N6-C8-C9-C10 -60° | 0.00
- 2: C1-C2-C3-C4 180°; C2-C3-C4-O5 -4°; C3-C4-N6-C7 -7°; C4-N6-C8-C9 102°; N6-C8-C9-C10 178° | 0.09
- 3: C1-C2-C3-C4 -72°; C2-C3-C4-O5 -8°; C3-C4-N6-C7 -4°; C4-N6-C8-C9 -82°; N6-C8-C9-C10 -60° | 0.37
- 4: C1-C2-C3-C4 -72°; C2-C3-C4-O5 -6°; C3-C4-N6-C7 8°; C4-N6-C8-C9 84°; N6-C8-C9-C10 60° | 0.42
- 5: C1-C2-C3-C4 180°; C2-C3-C4-O5 -2°; C3-C4-N6-C7 -6°; C4-N6-C8-C9 -83°; N6-C8-C9-C10 176° | 0.46

### ClC1CCC1

conformer: shape; relative energy (kcal/mol)
- 1: differs in other angles; 0.00
- 2: differs in other angles; 1.46

### O[C@@H](c1cccc(CCCc2nnns2)c1)[C@@H]1CCS[C@@H]1Br

conformer: shape | relative energy (kcal/mol)
- 1: H23-O1-C2-C3 163°; O1-C2-C3-C4 33°; C6-C7-C8-C9 60°; C7-C8-C9-C10 63°; C8-C9-C10-C11 -77° | 0.00
- 2: H23-O1-C2-C3 64°; O1-C2-C3-C4 33°; C6-C7-C8-C9 100°; C7-C8-C9-C10 -67°; C8-C9-C10-C11 77° | 0.20
- 3: H23-O1-C2-C3 64°; O1-C2-C3-C4 -141°; C6-C7-C8-C9 -116°; C7-C8-C9-C10 57°; C8-C9-C10-C11 63° | 1.80
- 4: H23-O1-C2-C3 -80°; O1-C2-C3-C4 48°; C6-C7-C8-C9 119°; C7-C8-C9-C10 -59°; C8-C9-C10-C11 82° | 2.20
- 5: H23-O1-C2-C3 -77°; O1-C2-C3-C4 -158°; C6-C7-C8-C9 77°; C7-C8-C9-C10 55°; C8-C9-C10-C11 62° | 2.85